**Computed deprotonation enthalpies (gas phase, 298.15 K, ±0.5 kcal/mol)**

**O=C(O)CC=CC=Cc1ccc(F)cc1**

ion formed: atom | deprotonation enthalpy (kcal/mol)
O=C([O-])CC=CC=Cc1ccc(F)cc1: O | 338.5
O=C(O)[CH-]C=CC=Cc1ccc(F)cc1: C | 338.8

**COCNCOC(C)=O**

[CH2-]C(=O)OCNCOC: C | 366.8